# Bond strengths (calculated, gas phase, 298.15 K, ±0.5 kcal/mol)

## CC(=O)C1=CCCS1(=O)=O

bond: radicals formed, bond dissociation enthalpy (kcal/mol)
- C-C: [CH3] (methyl radical) + O=[C]C1=CCCS1(=O)=O, 88.2
- C-C: C[C]=O (acetyl radical) + O=S1(=O)[C]=CCC1, 101.8
- C-H: [CH2]C(=O)C1=CCCS1(=O)=O + [H] (hydrogen atom), 96.0
- C-H: CC(=O)C1=[C]CCS1(=O)=O + [H] (hydrogen atom), 113.7
- C-H: CC(=O)C1=C[CH]CS1(=O)=O + [H] (hydrogen atom), 82.8
- C-H: CC(=O)C1=CC[CH]S1(=O)=O + [H] (hydrogen atom), 99.3

## CN(C)c1cc(Cl)nc(C=O)n1

- C-N: [CH3] (methyl radical) + C[N]c1cc(Cl)nc(C=O)n1, 81.7
- C-N: C[N]C + O=Cc1n[c]cc(Cl)n1, 102.6
- C-Cl: CN(C)c1c[c]nc(C=O)n1 + [Cl] (chlorine atom), 93.2
- C-C: CN(C)c1cc(Cl)n[c]n1 + [CH]=O (formyl radical), 91.8
- C-H: [CH2]N(C)c1cc(Cl)nc(C=O)n1 + [H] (hydrogen atom), 92.1
- C-H: CN(C)c1[c]c(Cl)nc(C=O)n1 + [H] (hydrogen atom), 114.0
- C-H: CN(C)c1cc(Cl)nc([C]=O)n1 + [H] (hydrogen atom), 91.9

## C=CC1C=C1c1ccncc1

- C-C: [CH]=C (vinyl radical) + [CH]1C=C1c1ccncc1, 101.9
- C-C: C=CC1[C]=C1 + [c]1ccncc1, 113.8
- C-H: [CH]=CC1C=C1c1ccncc1 + [H] (hydrogen atom), 111.5
- C-H: C=[C]C1C=C1c1ccncc1 + [H] (hydrogen atom), 109.1
- C-H: C=C[C]1C=C1c1ccncc1 + [H] (hydrogen atom), 87.3
- C-H: C=CC1[C]=C1c1ccncc1 + [H] (hydrogen atom), 106.2
- C-H: C=CC1C=C1c1[c]cncc1 + [H] (hydrogen atom), 114.0
- C-H: C=CC1C=C1c1c[c]ncc1 + [H] (hydrogen atom), 107.5